Computed geometry (isolated molecules, Å, at the energy minimum):

14
C4H6N2O2
H 2.45 -1.66 -0.94
N 0.03 -0.66 -1.46
C 2.04 -0.99 -0.19
C -0.80 1.03 1.04
C 0.35 0.40 0.75
H -0.97 -0.74 -1.29
O -2.40 -0.08 -0.21
O -2.74 1.98 0.37
C 0.80 -0.48 -0.32
H -0.87 1.73 1.86
H 1.13 0.62 1.47
H 2.66 -0.73 0.65
H 0.37 -1.37 -2.07
N -2.06 0.96 0.33

Structure: C=C(N)/C=C\[N+](=O)[O-]

26
C11H11F2NS
C 1.12 -1.12 1.51
N -2.07 1.27 0.22
H 1.15 0.72 -0.69
H -3.13 0.42 1.74
C -0.87 2.31 -1.60
H 3.12 -1.78 1.81
C -1.06 -1.27 2.72
H -1.85 -1.53 3.41
C 2.55 -2.26 -0.21
C -1.10 -0.36 1.68
H 2.95 -0.38 0.78
H 3.58 -2.37 -0.57
H 1.95 -1.84 -1.02
C 2.51 -1.35 1.02
F -1.83 2.75 -3.70
H 0.13 2.44 -2.02
C 0.15 -0.28 0.98
H -2.80 1.63 -2.37
H 2.16 -3.24 0.02
F -1.29 0.68 -3.25
C -0.86 1.36 -0.45
S 0.47 -1.99 2.83
C -2.17 0.46 1.23
C -1.78 1.83 -2.70
C 0.24 0.62 -0.12
H -1.24 3.28 -1.27

Structure: CCc1scc2cnc(CC(F)F)cc12

22
C7H11NO3
H 0.58 -0.48 -1.82
O -0.39 2.45 -1.19
O -1.08 -2.53 1.85
H -1.36 0.58 -3.56
C -0.10 0.09 -1.19
H 0.83 -1.73 0.43
C -0.67 1.40 -3.32
C 1.91 0.37 2.54
N 0.47 0.28 0.13
C -1.03 -1.28 1.33
H 0.02 1.07 0.56
C 1.18 -0.71 2.25
H 1.10 -1.52 2.96
H 2.43 0.44 3.48
C -0.39 1.43 -1.84
O -2.00 -0.59 1.18
H -2.00 -2.69 2.08
H -1.09 2.35 -3.63
H 0.26 1.22 -3.85
H -1.06 -0.45 -1.19
C 0.40 -0.88 0.97
H 2.00 1.19 1.84

Structure: C=C[C@H](NCC(C)=O)C(=O)O

25
C6H11F3N2O2S
H -1.82 -1.34 -0.71
F 1.00 1.81 -3.30
C -0.32 -0.95 0.77
H -2.91 0.21 1.98
F 2.41 0.29 -2.70
H 2.13 -0.45 -0.23
H 0.22 1.83 -0.85
N 0.61 0.10 1.15
S -1.31 -1.34 2.21
C 1.54 0.42 0.07
C 0.75 0.92 -1.13
C 1.68 1.32 -2.26
N -2.14 0.01 2.60
H -0.85 0.23 -2.42
O -2.28 -2.31 1.82
H 1.12 -0.20 1.97
H 0.30 -1.01 -1.94
C -1.15 -0.53 -0.42
H -1.76 0.33 -0.14
F 2.54 2.27 -1.87
H 0.18 -1.91 0.55
H -1.54 0.81 2.76
H 2.22 1.19 0.43
C -0.25 -0.14 -1.59
O -0.38 -1.57 3.26

Structure: NS(=O)(=O)[C@H]1CC[C@H](C(F)(F)F)CN1

20
C7H9NO3
C -1.42 -2.82 -1.17
H -1.99 -4.69 -2.00
H -0.62 -4.76 -0.86
O -0.29 -2.19 -0.72
C 1.25 3.04 1.69
H 1.60 -0.71 0.24
H -1.45 -0.52 -0.27
N 1.48 1.72 1.21
C 1.10 4.16 0.77
H 1.07 3.95 -0.29
H 1.43 5.15 1.06
C -1.08 -4.19 -1.66
C 0.47 1.09 0.75
H -0.53 1.53 0.73
C -0.44 -0.92 -0.24
O -2.51 -2.32 -1.16
H 1.70 3.21 2.66
C 0.62 -0.26 0.23
H -0.37 -4.12 -2.47
O -0.02 3.66 1.51

Structure: CC(=O)O/C=C/C=N/[C@H]1CO1